Tautomeric equilibria, calculated (gas phase, 298.15 K, from a machine-learned potential, ±2 kJ/mol):

tautomer A	tautomer B	ΔH (A to B) (kJ/mol)	ΔG (A to B) (kJ/mol)	B at equilibrium (%)
[O-][N+](O)=C1COC(CO)C1	O=[N+]([O-])C1COC(CO)C1	-47.5	-47.0	>99
[O-][N+](O)=C1COC(Cc2ccccc2)C1	O=[N+]([O-])C1COC(Cc2ccccc2)C1	-48.7	-45.8	>99